Calculated acidities (isolated molecules, 298.15 K, from a machine-learned potential, ±0.5 kcal/mol)

COC(=O)C1CCN(Br)C1

| ion formed | atom | deprotonation enthalpy (kcal/mol) |
| --- | --- | --- |
| COC(=O)[C-]1CCN(Br)C1 | C | 361.3 |

COC(=O)C1CCN(C(=O)O)C1

| ion formed | atom | deprotonation enthalpy (kcal/mol) |
| --- | --- | --- |
| COC(=O)C1CCN(C(=O)[O-])C1 | O | 343.5 |
| COC(=O)[C-]1CCN(C(=O)O)C1 | C | 361.7 |

COC(=O)C1CCN(C(=O)OC)C1

| ion formed | atom | deprotonation enthalpy (kcal/mol) |
| --- | --- | --- |
| COC(=O)[C-]1CCN(C(=O)OC)C1 | C | 362.8 |

COC(=O)C1CCN(C(C)(C)C)C1

| ion formed | atom | deprotonation enthalpy (kcal/mol) |
| --- | --- | --- |
| COC(=O)[C-]1CCN(C(C)(C)C)C1 | C | 369.8 |

COC(=O)C1CCN(C(F)(F)F)C1

| ion formed | atom | deprotonation enthalpy (kcal/mol) |
| --- | --- | --- |
| COC(=O)[C-]1CCN(C(F)(F)F)C1 | C | 361.2 |

COC(=O)C1CCN(C(N)=O)C1

| ion formed | atom | deprotonation enthalpy (kcal/mol) |
| --- | --- | --- |
| COC(=O)C1CCN(C([NH-])=O)C1 | N | 360.4 |
| COC(=O)[C-]1CCN(C(N)=O)C1 | C | 361.2 |

COC(=O)C1CCN(C2CC2)C1

| ion formed | atom | deprotonation enthalpy (kcal/mol) |
| --- | --- | --- |
| COC(=O)[C-]1CCN(C2CC2)C1 | C | 369.5 |